**Geometry of C[C@@H]1CCC[C@@H]1[C@@H](C)c1cnn[nH]1, C10H17N3, calculated (isolated molecules, Å, at the energy minimum)**

Rotational constants (GHz): 1.478, 0.523, 0.463

30
C[C@@H]1CCC[C@@H]1[C@@H](C)c1cnn[nH]1
N 4.039 -0.262 -0.425
H 0.540 1.038 -2.011
N 3.717 -1.268 0.332
H -2.155 0.131 1.701
H -0.318 1.521 2.538
H 0.704 0.125 2.868
C 0.622 1.039 2.277
H -3.329 0.256 -0.952
C 3.019 0.643 -0.411
H -2.218 -1.465 -2.198
H 2.066 -1.678 1.442
H -1.200 1.281 -1.834
C 2.009 0.179 0.394
H -0.579 0.207 -3.083
H -1.786 -2.333 -0.731
C -0.449 -0.241 0.378
C -1.863 -1.339 -1.176
C -0.500 -0.648 -1.105
H -0.318 -1.166 0.955
H 0.310 -1.339 -1.345
H 0.539 1.653 0.227
H 3.072 1.558 -0.973
C 0.671 0.721 0.781
N 2.495 -1.007 0.830
H -3.545 -1.048 0.192
H -1.897 1.367 0.488
H 1.440 1.698 2.562
C -1.865 0.289 0.663
C -2.793 -0.455 -0.325
C -0.429 0.541 -2.057